## Computed tautomers (gas phase, 298.15 K, ±1.7 to 4 kJ/mol)

| tautomer A | tautomer B | ΔH (A to B) (kJ/mol) | ΔG (A to B) (kJ/mol) |
| --- | --- | --- | --- |
| C[Si](C)(C)C1CNC1=O | C[Si](C)(C)C1=C(O)NC1 | 118.3 | 119.7 |
| C[Si](C)(C)C1CNC1=O | C[Si](C)(C)C1CN=C1O | 68.3 | 69.7 |
| NNc1cc([N+](=O)[O-])nc(C(=O)Nc2ccccc2)n1 | NN=c1cc([N+](=O)[O-])[nH]c(C(=O)Nc2ccccc2)n1 | 15.2 | 20.2 |
| NNc1cc([N+](=O)[O-])nc(C(=O)Nc2ccccc2)n1 | N=NC1=CC([N+](=O)[O-])=NC(=C(O)Nc2ccccc2)N1 | 184.5 | 188.1 |
| NNc1cc([N+](=O)[O-])nc(C(=O)Nc2ccccc2)n1 | NN=c1cc([N+](=O)[O-])nc(C(O)=Nc2ccccc2)[nH]1 | 62.7 | 67.4 |
| NNc1cc([N+](=O)[O-])nc(C(=O)Nc2ccccc2)n1 | N=NC1=NC(C(=O)Nc2ccccc2)NC([N+](=O)[O-])=C1 | 138.1 | 141.7 |